## Calculated acidities of C#CCC=CC(N)=O (gas phase, 298.15 K, ±1.9 kJ/mol)

ion formed	atom	deprotonation enthalpy (kJ/mol)
C#CCC=CC([NH-])=O	N	1490
[C-]#CCC=CC(N)=O	C	1540